# Tautomers (calculated, gas phase, 298.15 K, ±0.4 kcal/mol)

tautomer A: tautomer B; ΔH (A to B) (kcal/mol); ΔG (A to B) (kcal/mol); B at equilibrium (%)
COCC1CCC(=O)N1: COCC1CCC(O)=N1; 11.9; 12.3; <1
COCC1CCC(=O)N1: COCC1CC=C(O)N1; 26.5; 26.7; <1